Enthalpies of homolysis, computed (gas phase, 298.15 K, machine-learned potential, ±0.5 kcal/mol)

Nc1cnccc1Br

bond: radicals formed | enthalpy of homolysis (kcal/mol)
C-Br: Nc1[c]ccnc1 + [Br] (bromine atom) | 83.0
N-H: [NH]c1cnccc1Br + [H] (hydrogen atom) | 92.1
C-H: Nc1[c]nccc1Br + [H] (hydrogen atom) | 106.2
C-N: [NH2] (amino radical) + Brc1[c]cncc1 | 107.0
C-H: Nc1cn[c]cc1Br + [H] (hydrogen atom) | 108.6
C-H: Nc1cnc[c]c1Br + [H] (hydrogen atom) | 113.8

O=C(O)OCBr

C-Br: [CH2]OC(=O)O + [Br] (bromine atom) | 68.1
C-O: [O]C(=O)O + [CH2]Br | 86.7
C-O: O=[C]O + [O]CBr | 97.6
C-H: O=C(O)O[CH]Br + [H] (hydrogen atom) | 100.1
O-H: [O]C(=O)OCBr + [H] (hydrogen atom) | 111.5
C-O: O=[C]OCBr + [OH] (hydroxyl radical) | 112.4

Oc1ccncc1F

O-H: [O]c1ccncc1F + [H] (hydrogen atom) | 94.6
C-H: Oc1ccn[c]c1F + [H] (hydrogen atom) | 108.0
C-H: Oc1c[c]ncc1F + [H] (hydrogen atom) | 108.4
C-O: [OH] (hydroxyl radical) + Fc1[c]ccnc1 | 114.1
C-H: Oc1[c]cncc1F + [H] (hydrogen atom) | 115.2
C-F: Oc1[c]cncc1 + [F] (fluorine atom) | 125.1

O=C(O)CC(O)CBr

C-Br: [CH2]C(O)CC(=O)O + [Br] (bromine atom) | 71.6
C-C: [CH2]C(=O)O + O[CH]CBr | 80.7
C-C: O=C(O)C[CH]O + [CH2]Br | 86.5
C-H: O=C(O)C[C](O)CBr + [H] (hydrogen atom) | 89.0
C-C: O=[C]O + [CH2]C(O)CBr | 94.1
C-O: O=C(O)C[CH]CBr + [OH] (hydroxyl radical) | 94.5
C-H: O=C(O)[CH]C(O)CBr + [H] (hydrogen atom) | 96.6
C-H: O=C(O)CC(O)[CH]Br + [H] (hydrogen atom) | 100.1
O-H: [O]C(CBr)CC(=O)O + [H] (hydrogen atom) | 109.2
C-O: O=[C]CC(O)CBr + [OH] (hydroxyl radical) | 110.6
O-H: [O]C(=O)CC(O)CBr + [H] (hydrogen atom) | 111.6